# Calculated conformers (isolated molecules, atoms numbered as in the SMILES, hydrogens last, ±0.1 kcal/mol)

## C[Si](C)(C)c1ccc(C2CCC2)s1

conformer: shape | energy above the lowest (kcal/mol)
1: C1-Si2-C5-C6 -120°; C7-C8-C9-C10 -126° | 0.00
2: C1-Si2-C5-C6 123°; C7-C8-C9-C10 -116° | 0.43
3: C1-Si2-C5-C6 18°; C7-C8-C9-C10 54° | 0.63
4: C1-Si2-C5-C6 116°; C7-C8-C9-C10 120° | 1.38
5: C1-Si2-C5-C6 1°; C7-C8-C9-C10 13° | 1.45

## CC(C)N1CCC[C@@H](CC(=O)[C@@]2([C@H](C)O)CCOC2)C1

1: C1-C2-N4-C5 57°; C7-C8-C9-C10 -177°; C8-C9-C10-O11 35°; C9-C10-C12-C13 179°; C10-C12-C13-C14 178°; C2 on N4 equatorial; C9 on C8 axial; hydrogen bond O15-H···O11 2.01 Å | 0.00
2: C1-C2-N4-C5 -72°; C7-C8-C9-C10 -173°; C8-C9-C10-O11 34°; C9-C10-C12-C13 -178°; C10-C12-C13-C14 178°; C2 on N4 equatorial; C9 on C8 equatorial; hydrogen bond O15-H···O11 2.02 Å | 1.05
3: C1-C2-N4-C5 -161°; C7-C8-C9-C10 -70°; C8-C9-C10-O11 -39°; C9-C10-C12-C13 170°; C10-C12-C13-C14 179°; C2 on N4 equatorial; C9 on C8 axial; hydrogen bond O15-H···O11 1.95 Å | 1.92
4: C1-C2-N4-C5 176°; C7-C8-C9-C10 -79°; C8-C9-C10-O11 24°; C9-C10-C12-C13 -176°; C10-C12-C13-C14 178°; C2 on N4 equatorial; C9 on C8 equatorial; hydrogen bond O15-H···O11 2.06 Å | 3.13
5: C1-C2-N4-C5 -162°; C7-C8-C9-C10 -57°; C8-C9-C10-O11 102°; C9-C10-C12-C13 -121°; C10-C12-C13-C14 58°; C2 on N4 equatorial; C9 on C8 axial; hydrogen bond O15-H···O11 1.97 Å | 3.42

## CC(C)N1CCC[C@@H](CC(=O)[C@]2([C@@H](C)O)CCOC2)C1

1: C1-C2-N4-C5 -159°; C7-C8-C9-C10 -176°; C8-C9-C10-O11 30°; C9-C10-C12-C13 -173°; C10-C12-C13-C14 -178°; C2 on N4 equatorial; C9 on C8 axial; hydrogen bond O15-H···O11 1.97 Å | 0.00
2: C1-C2-N4-C5 161°; C7-C8-C9-C10 -172°; C8-C9-C10-O11 31°; C9-C10-C12-C13 -162°; C10-C12-C13-C14 67°; C2 on N4 equatorial; C9 on C8 equatorial | 1.16
3: C1-C2-N4-C5 -178°; C7-C8-C9-C10 -67°; C8-C9-C10-O11 -20°; C9-C10-C12-C13 59°; C10-C12-C13-C14 59°; C2 on N4 equatorial; C9 on C8 equatorial; hydrogen bond O15-H···O18 1.98 Å | 2.22
4: C1-C2-N4-C5 -71°; C7-C8-C9-C10 70°; C8-C9-C10-O11 -31°; C9-C10-C12-C13 160°; C10-C12-C13-C14 -64°; C2 on N4 equatorial; C9 on C8 equatorial; hydrogen bond O15-H···O11 2.01 Å | 2.56
5: C1-C2-N4-C5 60°; C7-C8-C9-C10 -70°; C8-C9-C10-O11 -8°; C9-C10-C12-C13 -168°; C10-C12-C13-C14 68°; C2 on N4 equatorial; C9 on C8 equatorial | 3.11